# Reaction enthalpies from bond strengths (computed, isolated molecules, 298.15 K, bond dissociation enthalpies in kJ/mol, machine-learned potential, ±2 kJ/mol)

CC#Cc1ccncn1 + BrBr → Brc1ccncn1 + CC#CBr; broken C-C in CC#Cc1ccncn1 555.3, Br-Br in BrBr 192.5; formed C-Br in Brc1ccncn1 320.5, C-Br in CC#CBr 399.8; ΔH 747.8 - 720.3 = 27.5 kJ/mol

CSC1(C)CCC1 + [H][H] → CSC1CCC1 + C; broken C-C in CSC1(C)CCC1 352.2, H-H in [H][H] 435.4; formed C-H in CSC1CCC1 389.6, C-H in C 438.0; ΔH 787.6 - 827.6 = -40.0 kJ/mol

C#CCCCCC(=C)C + O → C#CCCO + C=C(C)CC; broken C-C in C#CCCCCC(=C)C 378.8, O-H in O 496.4; formed C-O in C#CCCO 401.7, C-H in C=C(C)CC 425.1; ΔH 875.2 - 826.8 = 48.4 kJ/mol